Conformers of OB(O)[C@@H](Oc1ccccc1)[C@@H]1CCCC[C@@H]2NCC[C@H]2C1, calculated (isolated molecules, atoms numbered as in the SMILES, hydrogens last, ±0.1 kcal/mol)

conformer: shape | relative energy (kcal/mol)
- 1: H23-O1-B2-O3 0°; O1-B2-O3-H24 -178°; O1-B2-C4-O5 165°; B2-C4-O5-C6 -76°; C4-O5-C6-C7 -177° | 0.00
- 2: H23-O1-B2-O3 -175°; O1-B2-O3-H24 180°; O1-B2-C4-O5 -5°; B2-C4-O5-C6 -159°; C4-O5-C6-C7 16° | 5.85